Calculated geometry and vibrations (isolated molecules, Å, at the energy minimum):

CN/C(=C/[C@@H]1CCC[C@H](C(N)=O)O1)CCO, C11H20N2O3

Vibrational wavenumbers, cm⁻¹: 29, 59, 70, 83, 90, 126, 130, 148, 183, 198, 217, 227, 279, 303, 324, 331, 340, 378, 419, 438, 467, 476, 508, 531, 561, 570, 630, 647, 676, 727, 779, 789, 824, 852, 865, 883, 902, 936, 957, 973, 1004, 1039, 1061, 1091, 1095, 1097, 1110, 1127, 1136, 1150, 1161, 1185, 1195, 1223, 1229, 1236, 1277, 1295, 1311, 1334, 1338, 1348, 1377, 1382, 1387, 1393, 1402, 1404, 1436, 1446, 1467, 1479, 1482, 1488, 1499, 1503, 1508, 1518, 1532, 1633, 1704, 1754, 2952, 2954, 3003, 3023, 3029, 3036, 3050, 3053, 3081, 3088, 3099, 3104, 3125, 3130, 3133, 3139, 3511, 3569, 3696, 3773
Zero-point energy: 827.3 kJ/mol
Entropy at 298.15 K (vibrations below 60 cm^-1 counted as 60): 543.8 J/(mol K)
Rotational constants (GHz): 0.827, 0.342, 0.255

36
C11H20N2O3
H -1.907 -3.128 0.285
H -3.666 -0.007 -0.103
H 1.131 -0.227 -1.273
H 1.805 1.863 -0.721
C 1.734 1.644 0.356
H -2.290 -0.388 -2.112
H 4.439 -0.465 0.506
H -1.673 0.268 1.269
H -0.372 3.874 1.697
H 3.024 1.003 1.926
O 0.758 0.628 0.550
C 3.504 -0.070 0.110
H 3.810 2.002 0.708
H 0.211 -2.456 0.473
C 2.402 -1.119 0.204
C 1.272 2.935 1.018
C -1.794 -0.139 -1.172
H -3.896 -1.865 -1.464
O -2.210 1.003 0.953
C 3.095 1.196 0.853
C -0.044 -1.540 -0.051
C -1.308 -1.384 -0.485
H -0.691 2.269 1.094
C 1.059 -0.542 -0.221
H 3.681 0.173 -0.942
N -2.302 -2.320 -0.173
H 2.630 -1.986 -0.418
H -3.882 -3.496 -0.820
H -0.951 0.508 -1.399
O 2.075 3.824 1.248
C -2.784 0.613 -0.284
H -3.102 1.529 -0.777
H 2.305 -1.467 1.236
H -2.768 -3.058 -2.127
C -3.250 -2.703 -1.210
N -0.047 3.029 1.263

CN/C(=C\[C@@H]1CCC[C@@H](C(N)=O)O1)CCO, C11H20N2O3

Vibrational wavenumbers, cm⁻¹: 33, 42, 67, 72, 90, 116, 132, 140, 159, 200, 212, 218, 255, 298, 309, 334, 349, 390, 408, 414, 463, 469, 502, 516, 578, 584, 605, 650, 665, 713, 723, 741, 807, 814, 866, 878, 889, 915, 945, 968, 985, 1054, 1064, 1088, 1091, 1096, 1102, 1120, 1150, 1158, 1162, 1193, 1206, 1221, 1225, 1232, 1264, 1288, 1310, 1324, 1348, 1361, 1372, 1378, 1382, 1389, 1406, 1413, 1435, 1449, 1481, 1486, 1489, 1491, 1504, 1506, 1517, 1521, 1564, 1627, 1694, 1754, 2992, 3000, 3014, 3023, 3033, 3035, 3047, 3061, 3082, 3083, 3087, 3093, 3098, 3116, 3136, 3190, 3525, 3609, 3749, 3750
Zero-point energy: 826.3 kJ/mol
Entropy at 298.15 K (vibrations below 60 cm^-1 counted as 60): 550.1 J/(mol K)
Rotational constants (GHz): 0.896, 0.312, 0.258

36
C11H20N2O3
C -0.882 0.203 0.133
C 2.942 -1.522 -0.635
H -3.016 0.147 0.030
H 3.372 -2.298 -0.004
N 0.475 4.033 -0.763
H 1.527 -0.047 -0.325
H 1.408 -4.701 1.687
H -2.121 3.664 -1.041
C 0.503 2.678 -0.835
H -0.670 2.165 -2.503
C -2.371 2.157 0.501
O 1.482 2.040 -0.493
H -2.859 2.173 -1.591
C 0.583 -1.798 0.047
C 0.790 -3.280 0.186
C -2.246 0.643 0.627
H 1.326 4.505 -0.516
H -1.650 2.635 1.173
O 0.282 -3.283 2.568
H -0.119 0.716 0.733
H 3.651 -0.700 -0.678
C -2.086 2.578 -0.935
H 2.202 -3.125 1.816
O -0.698 0.620 -1.244
H 1.519 -3.649 -0.536
H 2.825 -1.926 -1.646
H -0.287 4.567 -1.131
C -0.654 -1.266 0.190
C -0.751 2.010 -1.423
H -3.362 2.496 0.802
C 1.254 -3.627 1.601
H -2.371 0.327 1.663
H -0.049 -2.409 2.330
H -0.155 -3.786 -0.003
N 1.707 -1.012 -0.077
H -1.503 -1.928 0.289

CN/C(=C\[C@@H]1CCC[C@H](C(N)=O)O1)CCO, C11H20N2O3

Vibrational wavenumbers, cm⁻¹: 28, 42, 50, 63, 87, 122, 135, 151, 169, 205, 219, 263, 274, 293, 310, 332, 339, 398, 416, 436, 472, 502, 522, 523, 571, 586, 638, 678, 709, 727, 773, 787, 844, 854, 857, 884, 904, 932, 948, 965, 1001, 1041, 1066, 1080, 1094, 1099, 1107, 1114, 1137, 1150, 1158, 1174, 1191, 1222, 1228, 1236, 1268, 1289, 1310, 1334, 1340, 1359, 1374, 1381, 1391, 1394, 1395, 1409, 1434, 1454, 1467, 1480, 1488, 1488, 1501, 1505, 1517, 1521, 1543, 1606, 1714, 1770, 2984, 2986, 2999, 3005, 3025, 3036, 3040, 3056, 3087, 3093, 3094, 3104, 3107, 3120, 3146, 3183, 3550, 3598, 3726, 3740
Zero-point energy: 828.5 kJ/mol
Entropy at 298.15 K (vibrations below 60 cm^-1 counted as 60): 546.5 J/(mol K)
Rotational constants (GHz): 0.916, 0.292, 0.250

36
C11H20N2O3
C 0.951 -2.327 -2.001
H 2.394 -0.753 -1.601
C 0.642 1.439 0.749
H 1.836 4.667 0.614
H 1.771 -1.735 0.566
H 1.031 -2.297 -3.088
O 0.320 4.102 -0.583
N -0.623 1.472 0.133
O -0.232 -1.324 0.411
H -0.095 3.277 -0.864
H 2.040 2.567 1.876
C -0.575 -2.616 -0.067
H 2.433 0.463 1.147
H -1.829 1.657 1.890
C 1.441 0.357 0.732
N -2.549 -2.074 1.242
H 0.103 -3.354 0.383
C 1.128 -0.971 0.112
H -1.183 -1.992 -2.015
H 0.749 -0.179 -1.838
O -2.512 -3.996 0.037
C 1.133 2.749 1.300
H -3.432 -2.309 1.654
H 2.233 3.317 -0.455
H -0.881 0.539 -0.154
H -2.004 -1.308 1.594
H -2.644 1.904 0.335
H -1.581 3.152 0.969
C 1.347 -0.983 -1.400
C -1.975 -2.970 0.408
H 0.401 3.193 1.976
H -0.744 -3.695 -1.902
H 1.642 -3.099 -1.650
C -1.723 2.078 0.885
C -0.466 -2.693 -1.580
C 1.453 3.743 0.184